## Computed isomers (gas phase, 298.15 K)

### C12H20S (±1 kJ/mol)

isomer	relative enthalpy (kJ/mol)
C1CC[C@]23SCCC[C@H]2CC[C@@H]3C1	0
C1CC[C@@]23SCCC[C@@H]2CC[C@@H]3C1	0
C1CC[C@]23SCCC[C@@H]2CC[C@@H]3C1	1
C1CC[C@]23SCCC[C@@H]2CC[C@H]3C1	78

### C13H15F2N3 (±3 kJ/mol)

isomer	relative enthalpy (kJ/mol)
CC(C)(C)c1cc(N)c2ncc(C(F)F)nc2c1	0
FC(F)[C@@H]1C[C@H](/N=C/[C@H]2CCc3cnncc32)C1	258

### C10H11NO2 (±2 kJ/mol)

isomer	relative enthalpy (kJ/mol)
C/C(=C/c1ccncc1)CC(=O)O	0
C/C(=C/CC(=O)O)c1ccncc1	5
CC(=O)O/C=C(\C)c1ccncc1	31
COC(=O)/C=C(\C)c1ccncc1	43
CC(=O)C/C(O)=C/c1ccncc1	48
O/C(=C\[C@H]1CO1)Cc1ccncc1	175
C/C(=C\c1ccc(C)cc1)[N+](=O)[O-]	282
C/C(=C\Cc1ccccc1)[N+](=O)[O-]	299

### C8H9BrS (±0.8 kJ/mol)

isomer	relative enthalpy (kJ/mol)
C#CC/C=C/S[C@H](Br)C=C	0
C#CC/C=C\S[C@H](Br)C=C	1

### C7H7FOS (±1.9 kJ/mol)

isomer	relative enthalpy (kJ/mol)
FCOc1cccc(S)c1	0
O=C[C@H](CF)c1cccs1	31
C[S@](=O)c1ccc(F)cc1	48
C[S@](=O)c1cccc(F)c1	49

### C12H13N5O4 (±1.3 kJ/mol)

isomer	relative enthalpy (kJ/mol)
CC(=O)[C@H]1CCc2n[nH]c(OC(=O)[C@@H](O)n3ccnn3)c21	0
CC(=O)[C@H]1CCc2n[nH]c(OC(=O)[C@H](O)n3ccnn3)c21	1